**Tautomers, computed (gas phase, 298.15 K, machine-learned potential, ±0.02 eV)**

tautomer A: tautomer B, ΔH (A to B) (eV), ΔG (A to B) (eV)
CC(O)=Nc1ccc(Br)nn1: CC(=O)Nc1ccc(Br)nn1, -0.238, -0.275
C=C(O)Nc1ccc(Br)nn1: CC(=O)Nc1ccc(Br)nn1, -0.982, -1.016
CC(=O)N=c1ccc(Br)n[nH]1: CC(=O)Nc1ccc(Br)nn1, -0.229, -0.255
C=C(O)N=c1ccc(Br)n[nH]1: CC(=O)Nc1ccc(Br)nn1, -1.252, -1.287